Distorted molecules, calculated positions (pm) and forces (nN, ±0.014). Atoms in the order of the SMILES, hydrogens last

C=C[C@H](O)N/C=C\CC(=O)O

Energy above the relaxed shape: 61 zJ

22
positions, forces
C -198.7 116.7 280.2 -2.714 -0.974 4.626
C -92.6 145.3 212.8 0.916 -0.340 -3.843
C -95.1 148.1 60.4 3.611 0.245 1.106
O -212.1 108.9 2.1 -2.075 -2.708 -0.246
N 25.9 78.3 12.0 -1.143 -1.549 2.079
C 57.1 88.4 -122.0 -0.052 -1.353 -0.940
C 133.8 -2.2 -188.8 -0.506 2.361 -0.096
C 203.3 -116.5 -123.6 0.334 -0.269 2.642
C 100.5 -224.4 -90.8 2.539 1.872 -1.860
O 28.9 -226.0 4.0 -1.554 0.004 2.410
O 93.7 -312.7 -188.3 0.788 -0.683 -1.569
H -293.6 95.6 237.6 -0.900 -0.058 -0.916
H -197.9 110.3 390.4 0.255 0.190 -1.072
H -0.4 160.8 260.8 1.710 0.552 0.527
H -82.5 250.2 30.0 0.078 1.131 -0.408
H -228.9 13.9 23.0 0.389 1.796 -0.330
H 34.7 -17.5 55.0 -0.088 2.185 -1.365
H 10.2 173.4 -173.7 0.636 -0.703 0.370
H 157.6 18.3 -292.0 -0.201 -0.042 -0.046
H 283.2 -154.5 -187.0 -0.303 -0.196 0.114
H 247.6 -85.3 -24.8 -0.519 -0.334 -1.432
H 22.9 -371.9 -166.9 -1.203 -1.127 0.252

CP(C)(=O)c1cccc(-c2ccncc2)c1

Energy above the relaxed shape: 940 zJ

30
positions, forces
C 336.4 -53.2 -212.4 -7.172 -3.298 -11.241
P 179.6 56.5 -216.2 4.433 -2.936 5.054
C 249.5 217.1 -204.6 2.301 1.689 -7.393
O 88.8 28.9 -325.7 -2.055 -0.146 -1.311
C 123.2 34.2 -29.2 -8.993 -2.538 -21.512
C 208.1 53.6 54.9 2.771 -1.147 19.661
C 143.8 22.9 190.2 7.761 3.981 0.275
C 17.4 -3.7 210.4 -5.132 -1.607 2.426
C -62.2 -24.6 101.5 -7.133 -0.326 -5.711
C -222.3 -48.7 107.4 8.618 -1.079 1.909
C -265.9 -139.9 11.9 -4.346 1.391 2.039
C -398.8 -165.2 28.8 -5.824 -3.073 1.413
N -490.7 -135.4 129.6 4.028 4.894 3.228
C -440.4 -51.0 227.9 10.875 -3.938 -9.835
C -289.6 -12.1 222.9 -8.038 -2.747 -4.368
C -8.3 -12.8 -27.5 -2.939 1.123 0.921
H 397.8 -12.1 -148.3 5.271 1.972 5.720
H 382.0 -39.9 -324.4 -1.523 -0.392 4.198
H 302.3 -163.9 -209.8 1.483 3.095 0.948
H 314.6 236.9 -305.5 -2.835 -0.890 2.947
H 170.8 290.1 -207.9 -0.233 0.855 0.673
H 327.4 231.9 -136.6 0.857 0.253 2.828
H 307.9 69.6 64.4 4.133 1.403 -1.136
H 195.4 50.1 282.3 1.057 -0.547 -0.521
H -35.2 -14.9 307.8 1.720 0.380 -0.803
H -219.4 -192.3 -67.0 1.669 0.209 -0.862
H -461.3 -234.0 -26.1 1.563 -0.514 -2.057
H -490.3 -16.3 303.5 -5.418 2.390 6.475
H -246.8 61.1 281.8 0.903 1.795 2.522
H -70.9 -14.5 -126.9 2.197 -0.247 3.515

[SiH3]CO[SiH2]S

Energy above the relaxed shape: 157 zJ

13
positions, forces
Si 7.3 98.5 210.9 -0.001 0.007 0.046
C 55.2 -10.5 65.3 -0.002 -0.026 0.140
O 3.1 50.3 -53.9 0.193 -0.201 -0.367
Si 5.9 -26.7 -197.7 4.145 -1.302 -0.950
S -103.2 -209.1 -197.0 0.275 -0.042 -0.032
H 63.4 233.5 192.6 0.003 0.005 -0.006
H 61.0 38.9 335.0 -0.002 -0.004 -0.025
H -139.6 106.4 219.4 0.000 0.006 0.001
H 163.8 -20.6 57.6 -0.014 0.011 -0.040
H 14.0 -111.1 77.6 0.005 0.010 -0.017
H -50.8 68.8 -293.4 0.181 -0.019 -0.030
H 183.6 -81.5 -243.9 -4.768 1.463 1.267
H -222.4 -149.5 -183.2 -0.013 0.091 0.012

NC(O)(O)CC1CCC1

Energy above the relaxed shape: 1070 zJ

22
positions, forces
N 177.2 -165.7 -26.3 -2.089 2.101 -3.412
C 40.0 -177.3 -23.4 -13.972 -9.471 3.975
O -47.8 -216.4 -152.3 5.188 4.578 1.747
O -6.3 -302.7 45.0 5.732 -2.735 1.714
C -60.3 -92.7 64.7 -3.894 3.354 -17.494
C -69.1 49.6 -9.1 5.710 -0.622 -2.200
C 67.5 144.7 -9.8 -2.448 -0.725 -0.079
C -20.0 266.0 -9.9 0.869 -7.133 22.148
C -143.3 159.9 57.7 6.535 2.932 1.177
H 168.0 -84.5 -97.1 3.702 -0.832 3.326
H 200.2 -158.0 75.1 0.790 1.711 -2.278
H 22.7 -263.3 -196.9 -0.159 -0.813 -1.100
H 67.9 -371.8 47.3 -2.252 2.380 -0.461
H -167.9 -117.3 66.1 1.516 -1.828 -0.084
H -30.0 -62.6 147.1 5.162 2.677 12.721
H -79.9 51.1 -120.7 -1.656 -1.194 1.591
H 110.3 143.6 84.5 1.261 -0.630 3.482
H 153.3 145.9 -73.0 0.459 -0.944 -2.068
H -45.0 317.6 -78.7 -5.205 9.107 -15.197
H -5.5 348.2 81.4 0.599 -3.128 -3.682
H -130.1 155.8 173.7 -1.135 0.566 -3.553
H -230.7 185.4 12.0 -4.707 0.648 -0.275